# Computed deprotonation enthalpies (isolated molecules, 298.15 K, ±2 kJ/mol)

## COc1cn[nH]c1

ion formed	atom	deprotonation enthalpy (kJ/mol)
COc1cn[n-]c1	N	1482

## CN(C)c1ccc(CN)cc1

ion formed	atom	deprotonation enthalpy (kJ/mol)
CN(C)c1ccc(C[NH-])cc1	N	1643

## C#CC1CCC(c2ccc(OC)cc2)C1

ion formed	atom	deprotonation enthalpy (kJ/mol)
[C-]#CC1CCC(c2ccc(OC)cc2)C1	C	1566

## CS(=O)(=O)C1CCN(N)CC1

ion formed	atom	deprotonation enthalpy (kJ/mol)
[CH2-]S(=O)(=O)C1CCN(N)CC1	C	1522
CS(=O)(=O)[C-]1CCN(N)CC1	C	1532
CS(=O)(=O)C1CCN([NH-])CC1	N	1599